Calculated forces (eV/Å, ±0.009) and positions (Å), distorted molecules. Atoms in the order of the SMILES, hydrogens last

## CSCNC(=O)CC(=O)O

Energy above the relaxed shape: 2.605 eV

atom Fx Fy Fz x y z
C1 -6.018 2.134 1.156 2.108 1.520 0.626
S2 0.181 -0.192 -1.449 1.297 1.311 2.437
C3 4.752 0.532 -7.647 -0.488 0.981 1.987
N4 -0.062 2.166 -2.006 -0.642 -0.286 1.246
C5 -1.630 2.394 -1.686 -0.739 -0.207 -0.132
O6 1.316 -3.797 3.713 -0.975 0.866 -0.884
C7 -3.716 0.261 -1.686 -0.790 -1.539 -0.802
C8 -0.300 -1.329 1.963 -0.252 -1.707 -2.227
O9 -0.020 0.947 -0.731 0.183 -2.793 -2.529
O10 2.412 -4.396 -5.009 -0.424 -0.651 -2.965
H11 3.283 0.309 0.478 3.082 1.632 0.848
H12 1.500 -3.002 0.358 1.583 2.569 0.275
H13 0.163 0.438 -0.314 1.831 0.608 0.103
H14 -3.546 0.267 5.444 -0.971 0.936 2.809
H15 -0.336 -1.067 1.836 -0.715 1.770 1.173
H16 0.181 -0.188 0.188 -0.352 -1.162 1.631
H17 2.441 1.325 -0.004 -1.963 -1.881 -0.892
H18 1.518 -1.861 1.716 -0.485 -2.345 -0.256
H19 -2.120 5.056 3.678 -0.705 -0.001 -2.446

## CSC[C@](N)(O)CC(C)=O

Energy above the relaxed shape: 11.415 eV

atom Fx Fy Fz x y z
C1 -9.332 -2.634 -5.511 1.118 0.777 2.946
S2 7.275 2.383 1.765 1.329 -0.632 1.581
C3 -8.991 -3.702 -2.376 -0.090 -1.043 1.025
C4 -2.484 -0.817 1.869 -1.074 -0.096 0.073
N5 22.517 -17.940 16.559 -1.640 1.075 0.727
O6 -3.510 6.223 9.391 -2.294 -0.998 -0.434
C7 6.508 0.409 -5.717 -0.346 0.438 -0.975
C8 -13.239 -2.383 7.873 0.530 -0.626 -2.009
C9 8.918 2.145 -9.987 1.566 -0.050 -2.462
O10 2.272 0.745 -1.319 -0.055 -1.716 -2.072
H11 0.570 -1.449 2.306 0.523 1.523 2.217
H12 7.438 2.300 1.322 1.988 1.120 2.867
H13 0.652 1.045 1.252 0.493 0.145 3.563
H14 0.337 -0.079 -1.676 -0.748 -1.275 1.960
H15 -0.113 3.266 2.193 -0.020 -2.146 0.333
H16 -23.284 12.700 -12.447 -2.239 1.415 0.435
H17 0.311 3.599 -1.236 -2.034 0.331 1.512
H18 6.149 -5.503 -9.298 -1.795 -1.287 -1.020
H19 -1.441 0.393 -0.466 -0.779 1.074 -1.707
H20 -1.144 -0.618 1.023 0.539 1.096 -0.726
H21 1.633 -0.500 1.928 2.339 0.242 -1.844
H22 0.654 1.314 1.764 1.870 -0.798 -3.344
H23 -1.697 -0.895 0.788 1.627 0.918 -3.068

## NC[C@H](C=O)/C=C/C1CC1

Energy above the relaxed shape: 10.184 eV

atom Fx Fy Fz x y z
N1 4.048 3.042 0.758 -1.905 2.909 1.451
C2 -7.089 3.393 3.963 -1.037 2.128 0.209
C3 0.859 -10.759 6.923 -0.550 1.000 0.714
C4 -0.208 -2.343 1.177 0.568 1.145 1.888
O5 -0.152 0.561 -0.492 1.112 2.167 2.190
C6 3.911 8.188 0.015 -0.087 -0.040 -0.272
C7 -5.167 -5.423 2.227 -0.332 -1.250 -0.409
C8 17.373 5.979 8.470 -0.047 -2.187 -1.370
C9 -2.828 -7.388 0.364 1.402 -1.717 -2.051
C10 -4.689 1.736 -6.940 1.494 -3.097 -0.936
H11 -3.207 -2.037 -2.042 -0.995 3.411 2.095
H12 0.689 -2.205 0.247 -2.254 3.869 1.062
H13 4.848 4.945 -2.490 -0.250 2.661 0.148
H14 -1.376 -0.031 -3.163 -1.903 2.011 -0.306
H15 2.362 2.473 -1.914 -1.573 0.134 1.528
H16 -1.293 2.041 -2.531 0.897 0.139 2.648
H17 -1.532 -1.097 0.219 0.766 0.472 -0.870
H18 -0.438 1.040 0.812 -1.045 -1.772 0.236
H19 -9.186 -6.848 -11.062 -0.495 -2.543 -2.003
H20 0.284 0.821 0.462 1.470 -2.205 -3.041
H21 0.989 2.050 0.766 2.081 -0.985 -1.838
H22 0.977 1.832 1.652 1.344 -4.111 -1.477
H23 0.828 0.030 2.578 1.800 -2.794 -0.018

## CS(=O)(=O)COC(=S)CS(C)(=O)=O

Energy above the relaxed shape: 2.252 eV

atom Fx Fy Fz x y z
C1 1.608 -0.568 -4.302 -1.252 1.025 2.275
S2 6.937 0.912 -3.730 -1.325 -0.700 1.872
O3 -2.177 -2.014 2.494 -2.220 -1.362 2.689
O4 -4.570 1.123 1.101 0.136 -1.146 1.642
C5 -1.760 2.367 -0.277 -2.063 -0.779 0.232
O6 -1.772 -1.188 1.751 -1.269 -0.034 -0.741
C7 3.098 2.505 -1.224 -0.449 -0.768 -1.454
S8 -0.482 -1.365 0.118 -0.167 -2.327 -1.588
C9 -2.950 2.901 2.929 0.520 0.230 -2.162
S10 -4.096 -6.922 4.241 1.732 1.189 -1.139
C11 6.715 3.744 -5.921 2.516 -0.239 -0.333
O12 3.681 3.275 -3.702 2.568 1.777 -2.028
O13 -0.184 1.179 0.026 1.014 1.837 -0.093
H14 -0.841 -0.802 1.641 -0.658 1.513 1.401
H15 0.977 0.383 2.108 -0.733 1.069 3.160
H16 -1.872 0.867 0.478 -2.229 1.363 2.254
H17 1.858 -1.105 0.063 -3.098 -0.238 0.255
H18 0.072 -0.187 -0.230 -2.164 -1.831 0.008
H19 2.101 -1.705 -2.894 1.016 -0.229 -2.891
H20 -0.007 -0.771 -0.157 -0.037 1.122 -2.534
H21 -4.353 -3.231 3.985 1.933 -0.666 0.287
H22 -1.301 0.974 1.878 3.007 -0.873 -1.199
H23 -0.681 -0.372 -0.374 3.383 0.212 0.220